**Bond lengths and angles of COc1ncc(N(C)C)[nH]1 (computed, gas phase, atoms numbered as in the SMILES, hydrogens last)**

| bond | length (Å) |
| --- | --- |
| C1-O2 | 1.428 |
| O2-C3 | 1.337 |
| C3:N4 | 1.297 |
| N4:C5 | 1.398 |
| C5:C6 | 1.363 |
| C6-N7 | 1.398 |
| N7-C8 | 1.452 |
| N7-C9 | 1.460 |
| C6:N10 | 1.388 |
| N10:C3 | 1.359 |

| angle | value (degrees) |
| --- | --- |
| C1-O2-C3 | 113.5 |
| O2-C3-N4 | 128.1 |
| O2-C3-N10 | 118.3 |
| N4-C3-N10 | 113.5 |
| C3-N4-C5 | 104.3 |
| N4-C5-C6 | 110.5 |
| C5-C6-N7 | 133.9 |
| C5-C6-N10 | 105.4 |
| N7-C6-N10 | 120.6 |
| C6-N7-C8 | 111.9 |
| C6-N7-C9 | 113.3 |
| C8-N7-C9 | 111.0 |
| C6-N10-C3 | 106.2 |